## Geometry (calculated, gas phase, Å, at the energy minimum)

### CC(C)CSC(=O)COc1ccccc1, C12H16O2S

31
CC(C)CSC(=O)COc1ccccc1 C12H16O2S
C -2.8348 -0.2840 -2.4870
H -3.0654 0.0529 -3.4868
H 1.2903 -0.1808 -1.4171
S 0.8971 -1.2453 1.1828
H 1.3330 1.5400 0.3886
C -2.2350 -1.1507 0.0904
H 3.4857 2.3025 1.3463
C 2.3443 -0.1640 1.1641
H -2.3788 1.6766 -1.7502
H -3.2161 -2.3569 -2.9115
H 2.4765 0.2188 2.1745
O 0.1682 0.8161 2.6714
C -2.1466 0.2025 -0.2183
C -0.1634 -0.2237 2.1534
H -2.2589 0.0535 2.4279
C 3.4396 1.9035 0.3335
C 2.1559 0.4650 -1.2737
H -1.5798 -1.3554 3.2602
H 3.1871 -0.8136 0.9214
C 2.2410 0.9786 0.1569
C -2.4508 0.6245 -1.5127
C -2.9187 -1.6370 -2.1623
H 2.0767 1.2955 -1.9745
H 3.3846 2.7416 -0.3605
O -1.9512 -1.6834 1.3210
C -1.5682 -0.7856 2.3326
H 4.3701 1.3674 0.1361
C -2.6213 -2.0720 -0.8813
H -1.8380 0.9326 0.5151
H 3.0538 -0.1027 -1.5283
H -2.6771 -3.1166 -0.6120

Rotational constants (GHz): 0.782, 0.370, 0.301

### C#C[C@]1(N(C)c2cnns2)CC[C@H]([N+](=O)[O-])[C@H](Cl)C1, C11H13ClN4O2S

32
C#C[C@]1(N(C)c2cnns2)CC[C@H]([N+](=O)[O-])[C@H](Cl)C1 C11H13ClN4O2S
H 1.6270 1.2036 -0.5974
O 2.5909 -3.3044 -2.2511
N -1.1506 0.2183 4.5099
C 0.3010 -0.9911 0.4837
H 1.6201 0.3674 -2.9583
H -0.4137 -1.4713 1.1492
C 0.9620 -0.0745 -2.2136
C -0.2461 0.3600 -0.0152
H 2.5434 -1.0521 -1.1241
H 0.0358 -0.3489 -2.7173
H 1.1930 -0.7565 1.0718
C -2.7338 0.2558 -1.0017
C 0.7156 -1.9849 -0.5917
C -0.8906 0.7904 2.2933
S -2.5301 0.3019 2.4564
C -0.3203 0.6729 3.5331
C 1.6048 -1.3055 -1.6214
Cl -0.6920 -2.7439 -1.3937
H 0.7048 0.9100 3.7653
N 2.0119 -2.3121 -2.6649
H -3.7245 0.2178 -1.3842
H -0.6730 3.2172 1.7698
N -2.3469 -0.0255 4.0987
H 0.0342 3.1219 0.1605
O 1.7538 -2.0750 -3.8306
N -0.2339 1.2854 1.1466
C -1.6083 0.2458 -0.5690
C 0.6935 0.9250 -1.0937
H 0.2604 1.8260 -1.5218
C -0.6700 2.6528 0.8416
H -1.6737 2.6826 0.4051
H 1.2552 -2.8091 -0.1352

Rotational constants (GHz): 0.675, 0.189, 0.183